Effects of one substituent (calculated, gas phase, 298.15 K, machine-learned potential, ±0.5 kcal/mol):

**Bond dissociation enthalpy**

substituent: molecule | product | bond dissociation enthalpy (kcal/mol)
hydroxymethyl: CS(=O)(=O)CC(O)CCO | CS(=O)(=O)C[CH]CCO + [OH] | 93.0
nitro: CS(=O)(=O)CC(O)C[N+](=O)[O-] | CS(=O)(=O)C[CH]C[N+](=O)[O-] + [OH] | 94.3
hydroxy: CS(=O)(=O)CC(O)CO | CS(=O)(=O)C[CH]CO + [OH] | 95.1
acetoxy: CC(=O)OCC(O)CS(C)(=O)=O | CC(=O)OC[CH]CS(C)(=O)=O + [OH] | 95.3
ethyl: CCCC(O)CS(C)(=O)=O | CCC[CH]CS(C)(=O)=O + [OH] | 95.4
H: CC(O)CS(C)(=O)=O | C[CH]CS(C)(=O)=O + [OH] | 95.5
chloro: CS(=O)(=O)CC(O)CCl | CS(=O)(=O)C[CH]CCl + [OH] | 95.5
isopropyl: CC(C)CC(O)CS(C)(=O)=O | CC(C)C[CH]CS(C)(=O)=O + [OH] | 95.5
aminomethyl: CS(=O)(=O)CC(O)CCN | CS(=O)(=O)C[CH]CCN + [OH] | 95.5
carboxy: CS(=O)(=O)CC(O)CC(=O)O | CS(=O)(=O)C[CH]CC(=O)O + [OH] | 95.5
cyclopropyl: CS(=O)(=O)CC(O)CC1CC1 | CS(=O)(=O)C[CH]CC1CC1 + [OH] | 95.7
methyl: CCC(O)CS(C)(=O)=O | CC[CH]CS(C)(=O)=O + [OH] | 95.8
phenyl: CS(=O)(=O)CC(O)Cc1ccccc1 | CS(=O)(=O)C[CH]Cc1ccccc1 + [OH] | 95.9
methylthio: CSCC(O)CS(C)(=O)=O | CSC[CH]CS(C)(=O)=O + [OH] | 96.1
amino: CS(=O)(=O)CC(O)CN | CS(=O)(=O)C[CH]CN + [OH] | 96.6
formyl: CS(=O)(=O)CC(O)CC=O | CS(=O)(=O)C[CH]CC=O + [OH] | 96.7
cyano: CS(=O)(=O)CC(O)CC#N | CS(=O)(=O)C[CH]CC#N + [OH] | 96.8
dimethylamino: CN(C)CC(O)CS(C)(=O)=O | CN(C)C[CH]CS(C)(=O)=O + [OH] | 96.8
methoxy: COCC(O)CS(C)(=O)=O | COC[CH]CS(C)(=O)=O + [OH] | 96.9
acetamido: CC(=O)NCC(O)CS(C)(=O)=O | CC(=O)NC[CH]CS(C)(=O)=O + [OH] | 97.4

**Deprotonation enthalpy**

substituent: molecule | product | deprotonation enthalpy (kcal/mol)
4-(trifluoromethyl)phenyl: O=CNC(=O)Nc1ccc(C(F)(F)F)cc1 | O=C[N-]C(=O)Nc1ccc(C(F)(F)F)cc1 | 332.0
2-oxopropyl: CC(=O)CNC(=O)NC=O | CC(=O)CNC(=O)[N-]C=O | 338.4
dimethylphosphino: CP(C)NC(=O)NC=O | CP(C)NC(=O)[N-]C=O | 340.8
cyclobutyl: O=CNC(=O)NC1CCC1 | O=C[N-]C(=O)NC1CCC1 | 344.8
H: NC(=O)NC=O | NC(=O)[N-]C=O | 345.9
ethyl: CCNC(=O)NC=O | CCNC(=O)[N-]C=O | 346.1

**Proton affinity**

substituent: molecule | product | proton affinity (kcal/mol)
cyano: N#CCSCc1ccc(Cl)cc1 | N#CC[SH+]Cc1ccc(Cl)cc1 | 188.4
trifluoromethyl: FC(F)(F)CSCc1ccc(Cl)cc1 | FC(F)(F)C[SH+]Cc1ccc(Cl)cc1 | 191.2
4-pyridyl: Clc1ccc(CSCc2ccncc2)cc1 | Clc1ccc(C[SH+]Cc2ccncc2)cc1 | 199.4
H: CSCc1ccc(Cl)cc1 | C[SH+]Cc1ccc(Cl)cc1 | 201.6
cyclopropyl: Clc1ccc(CSCC2CC2)cc1 | Clc1ccc(C[SH+]CC2CC2)cc1 | 206.3
4-aminophenyl: Nc1ccc(CSCc2ccc(Cl)cc2)cc1 | Nc1ccc(C[SH+]Cc2ccc(Cl)cc2)cc1 | 209.2